**Conformers (computed, isolated molecules, atoms numbered as in the SMILES, hydrogens last, ±0.004 eV)**

CS[C@@H]1CC[C@@]23CCC[C@@H](C=O)C[C@H]2[C@](O)(P(C)C)CN[C@H]3N1:

{"conformer": "1", "shape": "C1-S2-C3-C4 61°; C9-C10-C11-O12 126°; C14-C15-O16-H43 -172°; C14-C15-P17-C18 97°; S2 on C3 equatorial; C7 on C6 axial; C14 on C6 equatorial; N21 on C22 axial; C5 on C6 axial; C7 on C6 equatorial; C13 on C14 equatorial; O16 on C15 axial; P17 on C15 equatorial; N23 on C22 equatorial", "delta_e_ev": 0.000}
{"conformer": "2", "shape": "C1-S2-C3-C4 -169°; C9-C10-C11-O12 124°; C14-C15-O16-H43 87°; C14-C15-P17-C18 -159°; S2 on C3 equatorial; C7 on C6 axial; C14 on C6 equatorial; N21 on C22 axial; C5 on C6 axial; C7 on C6 equatorial; C13 on C14 equatorial; O16 on C15 axial; P17 on C15 equatorial; N23 on C22 equatorial; hydrogen bond O16-H···N21 2.22 Å", "delta_e_ev": 0.074}
{"conformer": "3", "shape": "C1-S2-C3-C4 -167°; C9-C10-C11-O12 3°; C14-C15-O16-H43 -59°; C14-C15-P17-C18 101°; S2 on C3 equatorial; C7 on C6 axial; C14 on C6 equatorial; N21 on C22 axial; C5 on C6 axial; C7 on C6 equatorial; C13 on C14 equatorial; O16 on C15 axial; P17 on C15 equatorial; N23 on C22 equatorial", "delta_e_ev": 0.075}
{"conformer": "4", "shape": "C1-S2-C3-C4 61°; C9-C10-C11-O12 134°; C14-C15-O16-H43 -178°; C14-C15-P17-C18 -31°; S2 on C3 equatorial; C7 on C6 axial; C14 on C6 equatorial; N21 on C22 axial; C5 on C6 axial; C7 on C6 equatorial; C13 on C14 equatorial; O16 on C15 axial; P17 on C15 equatorial; N23 on C22 equatorial", "delta_e_ev": 0.078}
{"conformer": "5", "shape": "C1-S2-C3-C4 -170°; C9-C10-C11-O12 -120°; C14-C15-O16-H43 -174°; C14-C15-P17-C18 98°; S2 on C3 equatorial; C7 on C6 axial; C14 on C6 equatorial; N21 on C22 axial; C5 on C6 axial; C7 on C6 equatorial; C13 on C14 equatorial; O16 on C15 axial; P17 on C15 equatorial; N23 on C22 equatorial", "delta_e_ev": 0.150}

CS[C@@H]1CC[C@@]23CCC[C@H](C=O)C[C@@H]2[C@@](O)(P(C)C)CN[C@@H]3N1:

{"conformer": "1", "shape": "C1-S2-C3-C4 62°; C9-C10-C11-O12 -123°; C14-C15-O16-H43 175°; C14-C15-P17-C18 -89°; S2 on C3 equatorial; C7 on C6 axial; C14 on C6 equatorial; N21 on C22 equatorial; C5 on C6 equatorial; C7 on C6 axial; C13 on C14 equatorial; O16 on C15 axial; P17 on C15 equatorial; N23 on C22 equatorial", "delta_e_ev": 0.000}
{"conformer": "2", "shape": "C1-S2-C3-C4 -171°; C9-C10-C11-O12 4°; C14-C15-O16-H43 -87°; C14-C15-P17-C18 165°; S2 on C3 equatorial; C7 on C6 axial; C14 on C6 equatorial; N21 on C22 equatorial; C5 on C6 equatorial; C7 on C6 axial; C13 on C14 equatorial; O16 on C15 axial; P17 on C15 equatorial; N23 on C22 equatorial; hydrogen bond O16-H···N21 2.20 Å", "delta_e_ev": 0.007}
{"conformer": "3", "shape": "C1-S2-C3-C4 61°; C9-C10-C11-O12 -3°; C14-C15-O16-H43 178°; C14-C15-P17-C18 -89°; S2 on C3 equatorial; C7 on C6 axial; C14 on C6 equatorial; N21 on C22 equatorial; C5 on C6 equatorial; C7 on C6 axial; C13 on C14 equatorial; O16 on C15 axial; P17 on C15 equatorial; N23 on C22 equatorial", "delta_e_ev": 0.042}
{"conformer": "4", "shape": "C1-S2-C3-C4 -76°; C9-C10-C11-O12 -122°; C14-C15-O16-H43 175°; C14-C15-P17-C18 -89°; S2 on C3 equatorial; C7 on C6 axial; C14 on C6 equatorial; N21 on C22 equatorial; C5 on C6 equatorial; C7 on C6 axial; C13 on C14 equatorial; O16 on C15 axial; P17 on C15 equatorial; N23 on C22 equatorial", "delta_e_ev": 0.065}
{"conformer": "5", "shape": "C1-S2-C3-C4 -171°; C9-C10-C11-O12 -2°; C14-C15-O16-H43 -89°; C14-C15-P17-C18 30°; S2 on C3 equatorial; C7 on C6 axial; C14 on C6 equatorial; N21 on C22 equatorial; C5 on C6 equatorial; C7 on C6 axial; C13 on C14 equatorial; O16 on C15 axial; P17 on C15 equatorial; N23 on C22 equatorial; hydrogen bond O16-H···N21 2.26 Å", "delta_e_ev": 0.077}

COC(CF)(Cc1ccc([N+](=O)[O-])cc1)OC:

{"conformer": "1", "shape": "C1-O2-C3-C4 -52°; O2-C3-C4-F5 -59°; O2-C3-C6-C7 175°; C3-C6-C7-C8 76°; C9-C10-N11-O12 179°", "delta_e_ev": 0.000}
{"conformer": "2", "shape": "C1-O2-C3-C4 -177°; O2-C3-C4-F5 71°; O2-C3-C6-C7 -171°; C3-C6-C7-C8 -79°; C9-C10-N11-O12 1°", "delta_e_ev": 0.019}
{"conformer": "3", "shape": "C1-O2-C3-C4 51°; O2-C3-C4-F5 44°; O2-C3-C6-C7 -72°; C3-C6-C7-C8 74°; C9-C10-N11-O12 0°", "delta_e_ev": 0.051}
{"conformer": "4", "shape": "C1-O2-C3-C4 -62°; O2-C3-C4-F5 65°; O2-C3-C6-C7 174°; C3-C6-C7-C8 64°; C9-C10-N11-O12 0°", "delta_e_ev": 0.125}
{"conformer": "5", "shape": "C1-O2-C3-C4 -165°; O2-C3-C4-F5 -167°; O2-C3-C6-C7 59°; C3-C6-C7-C8 99°; C9-C10-N11-O12 -1°", "delta_e_ev": 0.138}

C1CC[C@@H]2OCN[C@H]2C1:

{"conformer": "1", "shape": "O5 on C4 equatorial; N7 on C8 equatorial", "delta_e_ev": 0.000}
{"conformer": "2", "shape": "differs in other angles", "delta_e_ev": 0.158}
{"conformer": "3", "shape": "differs in other angles", "delta_e_ev": 0.216}

C1CC[C@H]2NCO[C@H]2C1:

{"conformer": "1", "shape": "N5 on C4 equatorial; O7 on C8 axial", "delta_e_ev": 0.000}
{"conformer": "2", "shape": "N5 on C4 equatorial; O7 on C8 axial", "delta_e_ev": 0.071}
{"conformer": "3", "shape": "differs in other angles", "delta_e_ev": 0.102}
{"conformer": "4", "shape": "differs in other angles", "delta_e_ev": 0.126}
{"conformer": "5", "shape": "differs in other angles", "delta_e_ev": 0.196}

CCC/C(=N/CC(N)=O)OC:

{"conformer": "1", "shape": "C1-C2-C3-C4 179°; C2-C3-C4-N5 2°; C4-N5-C6-C7 -178°; N5-C6-C7-N8 -1°; C6-C7-N8-H21 0°", "delta_e_ev": 0.000}
{"conformer": "2", "shape": "C1-C2-C3-C4 -73°; C2-C3-C4-N5 -8°; C4-N5-C6-C7 -178°; N5-C6-C7-N8 1°; C6-C7-N8-H21 -179°", "delta_e_ev": 0.012}
{"conformer": "3", "shape": "C1-C2-C3-C4 -180°; C2-C3-C4-N5 -96°; C4-N5-C6-C7 -180°; N5-C6-C7-N8 0°; C6-C7-N8-H21 1°", "delta_e_ev": 0.030}
{"conformer": "4", "shape": "C1-C2-C3-C4 65°; C2-C3-C4-N5 -101°; C4-N5-C6-C7 175°; N5-C6-C7-N8 2°; C6-C7-N8-H21 -180°", "delta_e_ev": 0.036}